Effects of one substituent, calculated (gas phase, 298.15 K, from a machine-learned potential, ±0.02 eV)

Bond dissociation enthalpy

substituent: molecule, product, bond dissociation enthalpy (eV)
- acetamido: CC(=O)Nc1cccc(C(=O)OCCN)c1, CC(=O)Nc1c[c]ccc1 + NCCO[C]=O, 4.670
- trifluoromethyl: NCCOC(=O)c1cccc(C(F)(F)F)c1, NCCO[C]=O + FC(F)(F)c1c[c]ccc1, 4.661
- methoxy: COc1cccc(C(=O)OCCN)c1, COc1c[c]ccc1 + NCCO[C]=O, 4.665
- methylthio: CSc1cccc(C(=O)OCCN)c1, CSc1c[c]ccc1 + NCCO[C]=O, 4.661
- carbamoyl: NCCOC(=O)c1cccc(C(N)=O)c1, NCCO[C]=O + NC(=O)c1c[c]ccc1, 4.673
- fluoro: NCCOC(=O)c1cccc(F)c1, NCCO[C]=O + Fc1c[c]ccc1, 4.640
- chloro: NCCOC(=O)c1cccc(Cl)c1, NCCO[C]=O + Clc1c[c]ccc1, 4.642
- ethyl: CCc1cccc(C(=O)OCCN)c1, CCc1c[c]ccc1 + NCCO[C]=O, 4.649
- methyl: Cc1cccc(C(=O)OCCN)c1, Cc1c[c]ccc1 + NCCO[C]=O, 4.654
- hydroxy: NCCOC(=O)c1cccc(O)c1, NCCO[C]=O + Oc1c[c]ccc1, 4.664
- cyano: N#Cc1cccc(C(=O)OCCN)c1, N#Cc1c[c]ccc1 + NCCO[C]=O, 4.654
- phenyl: NCCOC(=O)c1cccc(-c2ccccc2)c1, NCCO[C]=O + [c]1cccc(-c2ccccc2)c1, 4.658
- carboxy: NCCOC(=O)c1cccc(C(=O)O)c1, NCCO[C]=O + O=C(O)c1c[c]ccc1, 4.661
- ethynyl: C#Cc1cccc(C(=O)OCCN)c1, C#Cc1c[c]ccc1 + NCCO[C]=O, 4.642
- formyl: NCCOC(=O)c1cccc(C=O)c1, NCCO[C]=O + O=Cc1c[c]ccc1, 4.649
- cyclopropyl: NCCOC(=O)c1cccc(C2CC2)c1, NCCO[C]=O + [c]1cccc(C2CC2)c1, 4.665
- nitro: NCCOC(=O)c1cccc([N+](=O)[O-])c1, NCCO[C]=O + O=[N+]([O-])c1c[c]ccc1, 4.660
- bromo: NCCOC(=O)c1cccc(Br)c1, NCCO[C]=O + Brc1c[c]ccc1, 4.641
- aminomethyl: NCCOC(=O)c1cccc(CN)c1, NCCO[C]=O + NCc1c[c]ccc1, 4.657
- acetyl: CC(=O)c1cccc(C(=O)OCCN)c1, CC(=O)c1c[c]ccc1 + NCCO[C]=O, 4.653

Deprotonation enthalpy

substituent: molecule, product, deprotonation enthalpy (eV)
- cyano: N#CCS(=O)(=O)NCC(=O)O, N#CCS(=O)(=O)[N-]CC(=O)O, 14.048
- acetamido: CC(=O)NCS(=O)(=O)NCC(=O)O, CC(=O)NCS(=O)(=O)[N-]CC(=O)O, 14.244
- vinyl: C=CCS(=O)(=O)NCC(=O)O, C=CCS(=O)(=O)[N-]CC(=O)O, 14.241
- ethynyl: C#CCS(=O)(=O)NCC(=O)O, C#CCS(=O)(=O)[N-]CC(=O)O, 14.179
- mercapto: O=C(O)CNS(=O)(=O)CS, O=C(O)C[N-]S(=O)(=O)CS, 14.244
- hydroxymethyl: O=C(O)CNS(=O)(=O)CCO, O=C(O)C[N-]S(=O)(=O)CCO, 14.313
- aminomethyl: NCCS(=O)(=O)NCC(=O)O, NCCS(=O)(=O)[N-]CC(=O)O, 14.474
- carboxy: O=C(O)CNS(=O)(=O)CC(=O)O, O=C(O)C[N-]S(=O)(=O)CC(=O)O, 14.255
- methoxy: COCS(=O)(=O)NCC(=O)O, COCS(=O)(=O)[N-]CC(=O)O, 14.212
- amino: NCS(=O)(=O)NCC(=O)O, NCS(=O)(=O)[N-]CC(=O)O, 14.145
- methylthio: CSCS(=O)(=O)NCC(=O)O, CSCS(=O)(=O)[N-]CC(=O)O, 14.315
- formyl: O=CCS(=O)(=O)NCC(=O)O, O=CCS(=O)(=O)[N-]CC(=O)O, 14.001
- trifluoromethyl: O=C(O)CNS(=O)(=O)CC(F)(F)F, O=C(O)C[N-]S(=O)(=O)CC(F)(F)F, 13.978
- acetyl: CC(=O)CS(=O)(=O)NCC(=O)O, CC(=O)CS(=O)(=O)[N-]CC(=O)O, 14.049
- tert-butyl: CC(C)(C)CS(=O)(=O)NCC(=O)O, CC(C)(C)CS(=O)(=O)[N-]CC(=O)O, 14.250
- H: CS(=O)(=O)NCC(=O)O, CS(=O)(=O)[N-]CC(=O)O, 14.299
- methyl: CCS(=O)(=O)NCC(=O)O, CCS(=O)(=O)[N-]CC(=O)O, 14.325
- ethyl: CCCS(=O)(=O)NCC(=O)O, CCCS(=O)(=O)[N-]CC(=O)O, 14.329
- carbamoyl: NC(=O)CS(=O)(=O)NCC(=O)O, NC(=O)CS(=O)(=O)[N-]CC(=O)O, 14.008
- bromo: O=C(O)CNS(=O)(=O)CBr, O=C(O)C[N-]S(=O)(=O)CBr, 14.040

Proton affinity

substituent: molecule, product, proton affinity (eV)
- trifluoromethyl: COc1cc(C(F)(F)F)n[nH]1, COc1cc(C(F)(F)F)[nH+][nH]1, 9.089
- acetyl: COc1cc(C(C)=O)n[nH]1, COc1cc(C(C)=O)[nH+][nH]1, 9.404
- ethynyl: C#Cc1cc(OC)[nH]n1, C#Cc1cc(OC)[nH][nH+]1, 9.510
- methyl: COc1cc(C)n[nH]1, COc1cc(C)[nH+][nH]1, 9.733
- acetamido: COc1cc(NC(C)=O)n[nH]1, COc1cc(NC(C)=O)[nH+][nH]1, 9.886
- hydroxymethyl: COc1cc(CO)n[nH]1, COc1cc(CO)[nH+][nH]1, 9.777
- aminomethyl: COc1cc(CN)n[nH]1, COc1cc(CN)[nH+][nH]1, 9.969
- phenyl: COc1cc(-c2ccccc2)n[nH]1, COc1cc(-c2ccccc2)[nH+][nH]1, 9.771
- nitro: COc1cc([N+](=O)[O-])n[nH]1, COc1cc([N+](=O)[O-])[nH+][nH]1, 8.877
- mercapto: COc1cc(S)n[nH]1, COc1cc(S)[nH+][nH]1, 9.508
- carboxy: COc1cc(C(=O)O)n[nH]1, COc1cc(C(=O)O)[nH+][nH]1, 9.332
- ethyl: CCc1cc(OC)[nH]n1, CCc1cc(OC)[nH][nH+]1, 9.774
- cyano: COc1cc(C#N)n[nH]1, COc1cc(C#N)[nH+][nH]1, 8.902
- tert-butyl: COc1cc(C(C)(C)C)n[nH]1, COc1cc(C(C)(C)C)[nH+][nH]1, 9.857
- acetoxy: COc1cc(OC(C)=O)n[nH]1, COc1cc(OC(C)=O)[nH+][nH]1, 9.619
- H: COc1ccn[nH]1, COc1cc[nH+][nH]1, 9.551
- methoxycarbonyl: COC(=O)c1cc(OC)[nH]n1, COC(=O)c1cc(OC)[nH][nH+]1, 9.531
- cyclopropyl: COc1cc(C2CC2)n[nH]1, COc1cc(C2CC2)[nH+][nH]1, 9.829
- methylthio: COc1cc(SC)n[nH]1, COc1cc(SC)[nH+][nH]1, 9.663
- bromo: COc1cc(Br)n[nH]1, COc1cc(Br)[nH+][nH]1, 9.356